Bond dissociation enthalpy by substituent (computed, gas phase, 298.15 K, ±2 kJ/mol):

substituent	molecule	product	bond dissociation enthalpy (kJ/mol)
vinyl	C=CC(S)NC(=O)c1ccccc1	C=CC(S)NC(=O)c1[c]cccc1 + [H]	467.2
formyl	O=CC(S)NC(=O)c1ccccc1	O=CC(S)NC(=O)c1[c]cccc1 + [H]	466.4
methoxy	COC(S)NC(=O)c1ccccc1	COC(S)NC(=O)c1[c]cccc1 + [H]	473.6
acetamido	CC(=O)NC(S)NC(=O)c1ccccc1	CC(=O)NC(S)NC(=O)c1[c]cccc1 + [H]	466.2
benzyl	O=C(NC(S)Cc1ccccc1)c1ccccc1	O=C(NC(S)Cc1ccccc1)c1[c]cccc1 + [H]	463.4
hydroxymethyl	O=C(NC(S)CO)c1ccccc1	O=C(NC(S)CO)c1[c]cccc1 + [H]	462.8
ethyl	CCC(S)NC(=O)c1ccccc1	CCC(S)NC(=O)c1[c]cccc1 + [H]	469.9
bromo	O=C(NC(S)Br)c1ccccc1	O=C(NC(S)Br)c1[c]cccc1 + [H]	464.3
carboxy	O=C(NC(S)C(=O)O)c1ccccc1	O=C(NC(S)C(=O)O)c1[c]cccc1 + [H]	473.7
phenyl	O=C(NC(S)c1ccccc1)c1ccccc1	O=C(NC(S)c1ccccc1)c1[c]cccc1 + [H]	464.2
H	O=C(NCS)c1ccccc1	O=C(NCS)c1[c]cccc1 + [H]	464.3
cyano	N#CC(S)NC(=O)c1ccccc1	N#CC(S)NC(=O)c1[c]cccc1 + [H]	465.7

substituent	molecule	product	bond dissociation enthalpy (kJ/mol)
acetyl	CC(=O)CNC(=O)CN	CC(=O)CN[C]=O + [CH2]N	345.2
carboxy	NCC(=O)NCC(=O)O	[CH2]N + O=[C]NCC(=O)O	348.3
acetoxy	CC(=O)OCNC(=O)CN	CC(=O)OCN[C]=O + [CH2]N	346.4
carboxymethyl	NCC(=O)NCCC(=O)O	[CH2]N + O=[C]NCCC(=O)O	344.8
mercapto	NCC(=O)NCS	[CH2]N + O=[C]NCS	350.6
methoxymethyl	COCCNC(=O)CN	COCCN[C]=O + [CH2]N	343.7
bromo	NCC(=O)NCBr	[CH2]N + O=[C]NCBr	353.4
hydroxy	NCC(=O)NCO	[CH2]N + O=[C]NCO	350.9
carbamoyl	NCC(=O)NCC(N)=O	[CH2]N + NC(=O)CN[C]=O	352.4
ethynyl	C#CCNC(=O)CN	C#CCN[C]=O + [CH2]N	346.0
chloro	NCC(=O)NCCl	[CH2]N + O=[C]NCCl	352.1
trifluoromethyl	NCC(=O)NCC(F)(F)F	[CH2]N + O=[C]NCC(F)(F)F	352.8

substituent	molecule	product	bond dissociation enthalpy (kJ/mol)
mercapto	N#CCC(N)CS	N#CC[CH]CS + [NH2]	364.9
fluoro	N#CCC(N)CF	N#CC[CH]CF + [NH2]	371.8
dimethylamino	CN(C)CC(N)CC#N	CN(C)C[CH]CC#N + [NH2]	367.0
vinyl	C=CCC(N)CC#N	C=CC[CH]CC#N + [NH2]	370.2
methylthio	CSCC(N)CC#N	CSC[CH]CC#N + [NH2]	365.6
fluoromethyl	N#CCC(N)CCF	N#CC[CH]CCF + [NH2]	369.5
cyclopropyl	N#CCC(N)CC1CC1	N#CC[CH]CC1CC1 + [NH2]	368.0
tert-butyl	CC(C)(C)CC(N)CC#N	CC(C)(C)C[CH]CC#N + [NH2]	360.0
isopropenyl	C=C(C)CC(N)CC#N	C=C(C)C[CH]CC#N + [NH2]	369.2
2-furyl	N#CCC(N)Cc1ccco1	N#CC[CH]Cc1ccco1 + [NH2]	371.0
H	CC(N)CC#N	C[CH]CC#N + [NH2]	368.6
methylsulfonyl	CS(=O)(=O)CC(N)CC#N	CS(=O)(=O)C[CH]CC#N + [NH2]	361.0